Distorted molecules, calculated positions (Å), relaxed positions (Å), forces (kJ/mol/Å, ±0.9) and work on the way back, half of force times distance (kJ/mol). Atoms in the order of the SMILES, hydrogens last

# N#C[C@H]1C=C[C@H](C#N)C=C1

N1: at (1.383, -2.755, 2.180); relaxed (1.418, -2.771, 2.096); force (-536.0, 466.1, -454.3); work (6.0)
C2: at (0.572, -2.036, 1.514); relaxed (0.670, -2.072, 1.559); force (1209.3, -1164.0, 1010.4); work (102.9)
C3: at (-0.205, -1.247, 0.931); relaxed (-0.279, -1.179, 0.873); force (-474.7, 726.5, -771.3); work (64.6)
C4: at (-0.025, 0.212, 1.355); relaxed (-0.138, 0.225, 1.395); force (-19.0, 149.4, 199.8); work (6.0)
C5: at (0.137, 1.316, 0.566); relaxed (0.098, 1.276, 0.618); force (-67.3, -179.7, 730.5); work (23.9)
C6: at (0.270, 1.163, -0.765); relaxed (0.277, 1.180, -0.873); force (-147.5, -106.1, -534.0); work (27.4)
C7: at (-0.695, 1.973, -1.505); relaxed (-0.676, 2.069, -1.558); force (-653.3, 717.2, -541.4); work (42.6)
N8: at (-1.454, 2.806, -2.159); relaxed (-1.428, 2.763, -2.095); force (572.7, -643.7, 499.4); work (37.3)
C9: at (0.157, -0.203, -1.336); relaxed (0.143, -0.225, -1.396); force (-61.0, -422.2, 402.0); work (-7.0)
C10: at (-0.034, -1.431, -0.712); relaxed (-0.095, -1.276, -0.618); force (49.0, 914.2, 435.2); work (89.8)
H11: at (-1.221, -1.401, 1.086); relaxed (-1.277, -1.548, 1.128); force (-189.0, -79.0, 49.6); work (12.1)
H12: at (-0.142, 0.354, 2.518); relaxed (-0.241, 0.356, 2.464); force (32.5, -25.3, -237.6); work (4.8)
H13: at (0.160, 2.275, 1.075); relaxed (0.172, 2.264, 1.052); force (7.8, -6.1, -36.1); work (0.5)
H14: at (1.141, 1.544, -1.143); relaxed (1.273, 1.556, -1.132); force (270.6, 98.9, -72.2); work (18.1)
H15: at (0.172, -0.328, -2.313); relaxed (0.249, -0.356, -2.464); force (36.3, 26.3, -452.9); work (35.2)
H16: at (-0.095, -2.337, -1.044); relaxed (-0.166, -2.263, -1.051); force (-30.6, -472.5, -227.1); work (-15.6)

Sum of the work: 448.7 kJ/mol. Energy above the relaxed shape: 440.0 kJ/mol

# O=C(O)C/C=C/C=C\C=C/[N+](=O)[O-]

O1: at (-1.833, 3.363, 2.257); relaxed (-1.833, 3.363, 2.257); force (-0.1, 0.6, -1.3); work (0.0)
C2: at (-2.049, 3.382, 1.075); relaxed (-2.049, 3.382, 1.075); force (-0.6, 0.6, -0.2); work (0.0)
O3: at (-2.321, 4.514, 0.396); relaxed (-2.321, 4.514, 0.396); force (-0.4, 0.0, -0.3); work (0.0)
C4: at (-2.087, 2.179, 0.167); relaxed (-2.087, 2.179, 0.167); force (-0.4, 1.3, 4.2); work (0.0)
C5: at (-1.464, 0.976, 0.792); relaxed (-1.464, 0.976, 0.792); force (-0.2, 9.5, -17.5); work (0.0)
C6: at (-0.557, 0.204, 0.177); relaxed (-0.557, 0.204, 0.177); force (-105.9, 98.3, 62.5); work (0.0)
C7: at (0.016, -0.962, 0.817); relaxed (0.016, -0.962, 0.817); force (-545.8, 572.2, 204.9); work (0.0)
C8: at (0.833, -1.568, 0.126); relaxed (0.933, -1.816, 0.306); force (611.2, -1122.7, 505.7); work (215.3)
C9: at (1.496, -1.676, -1.016); relaxed (1.496, -1.676, -1.016); force (78.2, 206.9, -469.9); work (0.0)
C10: at (2.409, -2.427, -1.652); relaxed (2.409, -2.427, -1.652); force (-5.0, -26.0, 48.6); work (0.0)
N11: at (3.060, -3.603, -1.118); relaxed (3.060, -3.603, -1.118); force (3.7, -11.9, 9.7); work (0.0)
O12: at (3.880, -4.134, -1.861); relaxed (3.880, -4.134, -1.861); force (-0.7, 3.7, -3.7); work (0.0)
O13: at (2.778, -4.005, 0.004); relaxed (2.778, -4.005, 0.004); force (0.9, 3.2, -6.3); work (0.0)
H14: at (-2.310, 5.230, 1.043); relaxed (-2.310, 5.230, 1.043); force (0.3, 0.3, 0.9); work (0.0)
H15: at (-3.145, 2.000, -0.049); relaxed (-3.145, 2.000, -0.049); force (-1.6, 0.5, -0.9); work (0.0)
H16: at (-1.616, 2.433, -0.782); relaxed (-1.616, 2.433, -0.782); force (-0.3, -0.1, 0.2); work (0.0)
H17: at (-1.777, 0.736, 1.802); relaxed (-1.777, 0.736, 1.802); force (-0.1, -0.3, 0.9); work (0.0)
H18: at (-0.243, 0.467, -0.825); relaxed (-0.243, 0.467, -0.825); force (2.9, -3.0, -1.5); work (0.0)
H19: at (-0.340, -1.159, 1.821); relaxed (-0.340, -1.159, 1.821); force (33.8, -33.9, -15.0); work (0.0)
H20: at (1.267, -2.643, 0.909); relaxed (1.267, -2.643, 0.909); force (-109.8, 280.5, -211.2); work (0.0)
H21: at (1.148, -0.842, -1.613); relaxed (1.148, -0.842, -1.613); force (46.9, 14.5, -114.7); work (0.0)
H22: at (2.756, -2.218, -2.650); relaxed (2.756, -2.218, -2.650); force (-6.8, 5.6, 4.7); work (0.0)

Sum of the work: 215.3 kJ/mol. Energy above the relaxed shape: 257.4 kJ/mol